Proton affinities (computed, gas phase, 298.15 K, ±1.9 kJ/mol):

**NC(=O)C=C=O**

ion formed	atom	proton affinity (kJ/mol)
NC(=[OH+])C=C=O	O	866
NC(=O)C=C=[OH+]	O	636

**CC(O)CCC#N**

ion formed	atom	proton affinity (kJ/mol)
CC(O)CCC#[NH+]	N	811
CC([OH2+])CCC#N	O	808

**CC1CCN(N)CC1**

ion formed	atom	proton affinity (kJ/mol)
CC1CC[NH+](N)CC1	N	951
CC1CCN([NH3+])CC1	N	911

**NCCOCC(N)=O**

ion formed	atom	proton affinity (kJ/mol)
NC(=O)COCC[NH3+]	N	979